Computed positions (Å), a relaxed molecule. Atoms in the order of the SMILES, hydrogens last

# CC(C)COC(=O)/C=C/S(C)(=O)=O

C1: at (-0.843, 1.969, 3.883)
C2: at (0.011, 1.273, 2.831)
C3: at (1.287, 2.055, 2.552)
C4: at (-0.811, 1.093, 1.574)
O5: at (-0.039, 0.310, 0.642)
C6: at (-0.626, 0.097, -0.538)
O7: at (-1.716, 0.509, -0.848)
C8: at (0.247, -0.728, -1.415)
C9: at (-0.147, -1.021, -2.651)
S10: at (0.903, -1.937, -3.725)
C11: at (-0.022, -3.413, -4.006)
O12: at (0.980, -1.217, -4.960)
O13: at (2.092, -2.284, -3.007)
H14: at (-1.746, 1.401, 4.107)
H15: at (-1.144, 2.961, 3.541)
H16: at (-0.284, 2.092, 4.808)
H17: at (0.278, 0.278, 3.195)
H18: at (1.045, 3.058, 2.194)
H19: at (1.880, 2.159, 3.459)
H20: at (1.898, 1.564, 1.798)
H21: at (-1.746, 0.570, 1.771)
H22: at (-1.049, 2.052, 1.111)
H23: at (1.199, -1.071, -1.034)
H24: at (-1.087, -0.674, -3.062)
H25: at (-0.152, -3.936, -3.063)
H26: at (0.571, -4.007, -4.696)
H27: at (-0.977, -3.154, -4.455)

Bonds of each atom but hydrogen, with their lengths:
C1: C2 1.523, H14 1.090, H15 1.092, H16 1.088
C2: C1 1.523, C3 1.522, C4 1.513, H17 1.093
C3: C2 1.522, H18 1.092, H19 1.089, H20 1.088
C4: C2 1.513, O5 1.441, H21 1.089, H22 1.091
O5: C4 1.441, C6 1.335
C6: O5 1.335, O7 1.206, C8 1.487
O7: C6 1.206
C8: C6 1.487, C9 1.330, H23 1.081
C9: C8 1.330, S10 1.759, H24 1.083
S10: C9 1.759, C11 1.764, O12 1.432, O13 1.432
C11: S10 1.764, H25 1.086, H26 1.087, H27 1.087
O12: S10 1.432
O13: S10 1.432

Angles: C1–C2–C3 111°, C1–C2–C4 109°, C3–C2–C4 111°, C2–C4–O5 108°, C4–O5–C6 115°, O5–C6–O7 125°, O5–C6–C8 111°, O7–C6–C8 125°, C6–C8–C9 120°, C8–C9–S10 120°, C9–S10–C11 103°, C9–S10–O12 107°, C9–S10–O13 108°, C11–S10–O12 108°, C11–S10–O13 108°, O12–S10–O13 121°

C8=C9 E: C6 and S10 on opposite sides